**Tautomers (computed, gas phase, 298.15 K, from a machine-learned potential, ±1.7 kJ/mol)**

tautomer A: tautomer B; ΔH (A to B) (kJ/mol); ΔG (A to B) (kJ/mol)
- CC(=O)COC=CC#N: C=C(O)COC=CC#N; 46.5; 45.5
- CC(=O)COC=CC#N: CC(O)=COC=CC#N; 35.3; 31.8